Isomers (calculated, gas phase, 298.15 K)

**C7H15NO (±0.8 kJ/mol)**

| isomer | enthalpy above the lowest of these (kJ/mol) |
| --- | --- |
| CO[C@@H]1CC[C@H](CN)C1 | 0.0 |
| CO[C@@H]1CC[C@@H](CN)C1 | 1.1 |

**C6H8ClNO (±0.8 kJ/mol)**

| isomer | enthalpy above the lowest of these (kJ/mol) |
| --- | --- |
| CC(=O)N/C=C/C=C\Cl | 0.0 |
| CC(=O)N/C=C/C=C/Cl | 4.9 |
| CC(=O)N/C=C\C=C/Cl | 5.4 |
| CC(=O)N/C=C\C=C\Cl | 7.3 |

**C5H4N4O (±1.9 kJ/mol)**

| isomer | enthalpy above the lowest of these (kJ/mol) |
| --- | --- |
| N#Cc1c[nH]c(C(N)=O)n1 | 0.0 |
| N#Cc1c[nH]c(=O)nc1N | 5.1 |
| N#Cc1nc[nH]c1C(N)=O | 5.3 |
| N#Cc1nc(C(N)=O)c[nH]1 | 19.5 |
| N#Cc1nc(N)cc(O)n1 | 24.4 |
| N#Cc1cc(C(N)=O)[nH]n1 | 70.1 |
| N#Cc1cc(C(N)=O)n[nH]1 | 71.1 |
| N#Cc1cc(O)c(N)nn1 | 162.7 |
| Nc1nccc2nnoc12 | 198.1 |
| C#Cn1nnnc1C(C)=O | 423.4 |
| C=Cn1nnc(C#CO)n1 | 452.8 |
| C#Cc1cn(/C=N\O)nn1 | 497.1 |